# Heats of reaction, computed (isolated molecules, 298.15 K, ±2 kJ/mol)

reaction	type	reaction enthalpy (kJ/mol)	Gibbs energy of reaction (kJ/mol)	log10 K
SCCCCCS + ClCl -> SCCC(Cl)CCS + Cl	chlorination of a saturated carbon	-139.1	-136.5	23.9
CCC=C=CC(C)(C)C + Cl -> CCCC(Cl)=CC(C)(C)C	addition of hydrogen chloride to the C=C bond	-97.8	-51.3	9.0
C=NCCC(=O)O + [H][H] -> CNCCC(=O)O	hydrogenation of the C=N bond	-100.6	-62.0	10.9
COC=CC#N + C -> C=COC + CC#N	exchange of groups with methane	17.8	13.3	-2.3